Bond strengths (calculated, gas phase, 298.15 K, ±0.6 kcal/mol)

COP(=O)(OC)C1CC(C)CO1

| bond | radicals formed | bond dissociation enthalpy (kcal/mol) |
| --- | --- | --- |
| O-P | C[O] + CO[P](=O)C1CC(C)CO1 | 109.7 |
| C-H | [CH2]C1COC(P(=O)(OC)OC)C1 + [H] | 101.4 |
| C-H | [CH2]OP(=O)(OC)C1CC(C)CO1 + [H] | 99.8 |
| C-H | COP(=O)(OC)C1[CH]C(C)CO1 + [H] | 97.9 |
| C-H | COP(=O)(OC)C1C[C](C)CO1 + [H] | 96.7 |
| C-H | COP(=O)(OC)C1CC(C)[CH]O1 + [H] | 95.5 |
| C-H | COP(=O)(OC)[C]1CC(C)CO1 + [H] | 89.7 |
| C-C | COP(=O)(OC)C1C[CH]CO1 + [CH3] | 88.9 |
| C-P | CO[P](=O)OC + CC1C[CH]OC1 | 84.3 |
| C-O | [CH3] + COP([O])(=O)C1CC(C)CO1 | 80.8 |

COP(=O)(OC)C1CC(Cc2ccccc2)CO1

| bond | radicals formed | bond dissociation enthalpy (kcal/mol) |
| --- | --- | --- |
| C-H | COP(=O)(OC)C1CC(Cc2cc[c]cc2)CO1 + [H] | 112.9 |
| C-H | COP(=O)(OC)C1CC(Cc2c[c]ccc2)CO1 + [H] | 112.5 |
| C-H | COP(=O)(OC)C1CC(Cc2[c]cccc2)CO1 + [H] | 112.4 |
| O-P | C[O] + CO[P](=O)C1CC(Cc2ccccc2)CO1 | 109.5 |
| C-C | [CH2]C1COC(P(=O)(OC)OC)C1 + [c]1ccccc1 | 103.0 |
| C-H | [CH2]OP(=O)(OC)C1CC(Cc2ccccc2)CO1 + [H] | 99.9 |
| C-H | COP(=O)(OC)C1[CH]C(Cc2ccccc2)CO1 + [H] | 97.5 |
| C-H | COP(=O)(OC)C1C[C](Cc2ccccc2)CO1 + [H] | 96.9 |
| C-H | COP(=O)(OC)C1CC(Cc2ccccc2)[CH]O1 + [H] | 95.3 |
| C-H | COP(=O)(OC)[C]1CC(Cc2ccccc2)CO1 + [H] | 89.9 |
| C-H | COP(=O)(OC)C1CC([CH]c2ccccc2)CO1 + [H] | 88.4 |
| C-P | CO[P](=O)OC + [CH]1CC(Cc2ccccc2)CO1 | 84.4 |
| C-O | [CH3] + COP([O])(=O)C1CC(Cc2ccccc2)CO1 | 80.3 |
| C-C | COP(=O)(OC)C1C[CH]CO1 + [CH2]c1ccccc1 | 77.0 |

COP(=O)(OC)C1CC(OC(C)=O)CO1

| bond | radicals formed | bond dissociation enthalpy (kcal/mol) |
| --- | --- | --- |
| O-P | C[O] + CO[P](=O)C1CC(OC(C)=O)CO1 | 109.8 |
| C-O | COP(=O)(OC)C1CC([O])CO1 + C[C]=O | 100.3 |
| C-H | COP(=O)(OC)C1C[C](OC(C)=O)CO1 + [H] | 100.3 |
| C-H | [CH2]OP(=O)(OC)C1CC(OC(C)=O)CO1 + [H] | 100.0 |
| C-H | COP(=O)(OC)C1[CH]C(OC(C)=O)CO1 + [H] | 99.2 |
| C-H | [CH2]C(=O)OC1COC(P(=O)(OC)OC)C1 + [H] | 98.6 |
| C-C | COP(=O)(OC)C1CC(O[C]=O)CO1 + [CH3] | 94.5 |
| C-H | COP(=O)(OC)C1CC(OC(C)=O)[CH]O1 + [H] | 94.4 |
| C-H | COP(=O)(OC)[C]1CC(OC(C)=O)CO1 + [H] | 90.1 |
| C-O | COP(=O)(OC)C1C[CH]CO1 + CC([O])=O | 89.3 |
| C-P | CO[P](=O)OC + CC(=O)OC1C[CH]OC1 | 84.5 |
| C-O | [CH3] + COP([O])(=O)C1CC(OC(C)=O)CO1 | 81.3 |

COP(=O)(OC)C1CC(S(C)(=O)=O)CO1

| bond | radicals formed | bond dissociation enthalpy (kcal/mol) |
| --- | --- | --- |
| O-P | C[O] + CO[P](=O)C1CC(S(C)(=O)=O)CO1 | 111.0 |
| C-H | [CH2]S(=O)(=O)C1COC(P(=O)(OC)OC)C1 + [H] | 105.1 |
| C-H | [CH2]OP(=O)(OC)C1CC(S(C)(=O)=O)CO1 + [H] | 101.5 |
| C-H | COP(=O)(OC)C1C[C](S(C)(=O)=O)CO1 + [H] | 97.8 |
| C-H | COP(=O)(OC)C1[CH]C(S(C)(=O)=O)CO1 + [H] | 97.5 |
| C-H | COP(=O)(OC)C1CC(S(C)(=O)=O)[CH]O1 + [H] | 94.2 |
| C-O | [CH3] + COP([O])(=O)C1CC(S(C)(=O)=O)CO1 | 94.2 |
| C-H | COP(=O)(OC)[C]1CC(S(C)(=O)=O)CO1 + [H] | 91.3 |
| C-P | CO[P](=O)OC + CS(=O)(=O)C1C[CH]OC1 | 85.4 |
| C-S | COP(=O)(OC)C1CC([S](=O)=O)CO1 + [CH3] | 72.9 |
| C-S | COP(=O)(OC)C1C[CH]CO1 + C[S](=O)=O | 72.0 |